**Conformers (calculated, gas phase, atoms numbered as in the SMILES, hydrogens last, ±0.4 kJ/mol)**

**CC[C@@H]1CCC(=O)[C@@H](C(N)=O)C1**

conformer: shape, energy above the lowest (kJ/mol)
1: C1-C2-C3-C4 -65°; C6-C8-C9-N10 -50°; C8-C9-N10-H24 -177°, 0.0
2: C1-C2-C3-C4 -178°; C6-C8-C9-N10 12°; C8-C9-N10-H24 -11°; hydrogen bond N10-H···O7 1.92 Å, 3.0
3: C1-C2-C3-C4 -62°; C6-C8-C9-N10 16°; C8-C9-N10-H24 -177°; hydrogen bond N10-H···O7 1.93 Å, 4.4
4: C1-C2-C3-C4 -178°; C6-C8-C9-N10 -51°; C8-C9-N10-H24 176°; hydrogen bond N10-H···O7 2.14 Å, 8.4

**CC[C@@H]1CCC(=O)[C@H](C(N)=O)C1**

1: C1-C2-C3-C4 -174°; C6-C8-C9-N10 -15°; C8-C9-N10-H24 177°; hydrogen bond N10-H···O7 1.92 Å, 0.0
2: C1-C2-C3-C4 -63°; C6-C8-C9-N10 -15°; C8-C9-N10-H24 177°; hydrogen bond N10-H···O7 1.92 Å, 0.2
3: C1-C2-C3-C4 64°; C6-C8-C9-N10 -13°; C8-C9-N10-H24 177°; hydrogen bond N10-H···O7 1.92 Å, 3.8
4: C1-C2-C3-C4 -167°; C6-C8-C9-N10 35°; C8-C9-N10-H24 9°; hydrogen bond N10-H···O7 2.20 Å, 8.3

**CC[C@@H]1CCC(=O)[C@@H](CC)C1**

1: C1-C2-C3-C4 -64°; C6-C8-C9-C10 -62°, 0.0
2: C1-C2-C3-C4 -176°; C6-C8-C9-C10 -73°, 0.2
3: C1-C2-C3-C4 -176°; C6-C8-C9-C10 -173°, 1.4
4: C1-C2-C3-C4 -62°; C6-C8-C9-C10 71°, 3.8
5: C1-C2-C3-C4 -176°; C6-C8-C9-C10 -70°, 8.3